# Geometry and vibrations, calculated (isolated molecules, Å, at the energy minimum)

## C#CCc1c(F)cncc1C(=O)Nc1nnsn1, C10H6FN5OS

24
C#CCc1c(F)cncc1C(=O)Nc1nnsn1
C 1.7411 1.9990 1.1101
C 1.9351 1.2032 0.2263
C 2.1251 0.2186 -0.8398
C 0.8092 -0.3755 -1.2808
C 0.3604 -0.2786 -2.5854
F 1.1105 0.3510 -3.5016
C -0.8549 -0.8146 -2.9805
N -1.6620 -1.4476 -2.1317
C -1.2597 -1.5413 -0.8647
C -0.0527 -1.0311 -0.4017
C 0.3633 -1.2640 1.0118
O 1.3228 -1.9466 1.2927
N -0.4162 -0.7225 2.0222
C -1.2277 0.3908 1.9711
N -1.4993 0.9966 3.1765
N -2.2585 2.0283 3.0084
S -2.5951 2.2017 1.4029
N -1.7545 0.9166 0.8895
H 1.5918 2.7083 1.8868
H 2.6162 0.6864 -1.6899
H 2.7715 -0.5809 -0.4760
H -1.1727 -0.7216 -4.0102
H -1.9298 -2.0492 -0.1829
H -0.0638 -0.9267 2.9468

Frequencies (harmonic, cm-1): 3, 38, 45, 52, 88, 99, 131, 165, 198, 244, 268, 294, 300, 318, 363, 386, 446, 487, 530, 543, 556, 581, 628, 639, 648, 663, 672, 692, 749, 754, 774, 781, 848, 864, 897, 914, 915, 962, 964, 994, 1072, 1171, 1176, 1187, 1226, 1254, 1270, 1306, 1310, 1351, 1362, 1452, 1475, 1508, 1524, 1576, 1622, 1645, 1762, 2177, 3066, 3125, 3178, 3192, 3454, 3581
Zero-point energy: 97.9 kcal/mol
Entropy at 298.15 K (vibrations below 60 cm^-1 counted as 60): 528.6 J/(mol K)
Rotational constants (GHz): 0.603, 0.302, 0.279

## C#CCc1cc(C(F)(F)F)ccc1C(=O)OC, C12H9F3O2

26
C#CCc1cc(C(F)(F)F)ccc1C(=O)OC
C 3.0553 1.9736 -2.2545
C 2.4830 1.0428 -1.7464
C 1.8036 -0.0957 -1.1335
C 0.4999 0.2578 -0.4429
C 0.0138 1.5604 -0.5069
C -1.1782 1.9138 0.1125
C -1.6348 3.3435 0.0604
F -1.0725 4.0690 1.0377
F -2.9590 3.4501 0.2089
F -1.3125 3.9308 -1.0950
C -1.9158 0.9761 0.8194
C -1.4421 -0.3235 0.8981
C -0.2481 -0.6942 0.2763
C 0.2037 -2.1111 0.3808
O 1.1110 -2.6011 -0.2473
O -0.5220 -2.8098 1.2675
C -0.1337 -4.1825 1.3936
H 3.5664 2.7889 -2.7032
H 2.4751 -0.5714 -0.4197
H 1.6158 -0.8558 -1.8910
H 0.5766 2.3041 -1.0518
H -2.8430 1.2534 1.2973
H -1.9990 -1.0685 1.4437
H -0.2666 -4.6998 0.4471
H 0.9076 -4.2531 1.6952
H -0.7844 -4.5977 2.1540

Frequencies (harmonic, cm-1): 6, 16, 55, 80, 98, 126, 138, 163, 173, 200, 239, 253, 279, 331, 334, 369, 392, 432, 450, 467, 517, 541, 592, 623, 631, 647, 664, 698, 719, 758, 797, 832, 870, 904, 907, 968, 980, 996, 1006, 1102, 1121, 1170, 1183, 1186, 1201, 1212, 1226, 1250, 1284, 1306, 1335, 1353, 1369, 1436, 1459, 1480, 1497, 1508, 1538, 1625, 1668, 1774, 2179, 3067, 3070, 3102, 3151, 3183, 3211, 3214, 3233, 3460
Zero-point energy: 116.4 kcal/mol
Entropy at 298.15 K (vibrations below 60 cm^-1 counted as 60): 532.3 J/(mol K)
Rotational constants (GHz): 0.680, 0.288, 0.211

## C#CCc1cc([C@H](O)C(=O)c2nn[nH]n2)oc1C(C)(C)CC#N, C15H15N5O3

38
C#CCc1cc([C@H](O)C(=O)c2nn[nH]n2)oc1C(C)(C)CC#N
C 3.1144 1.7824 -1.6113
C 2.6502 1.8527 -0.5018
C 2.0507 1.8901 0.8337
C 0.6796 1.2697 0.8573
C -0.5326 2.0264 0.7219
C -1.5536 1.1405 0.7467
C -3.0154 1.2481 0.4654
O -3.8324 0.9379 1.5572
C -3.2967 0.2846 -0.6861
O -4.0934 -0.6140 -0.5692
C -2.4253 0.4609 -1.8757
N -2.1793 1.6534 -2.4623
N -1.2515 1.4237 -3.3576
N -0.9776 0.1382 -3.2684
N -1.6718 -0.5166 -2.3589
O -1.0642 -0.1239 0.8821
C 0.3009 -0.0387 0.9417
C 0.9796 -1.3743 1.0475
C 0.4704 -2.1040 2.2955
C 2.4968 -1.2426 1.1152
C 0.5871 -2.2375 -0.1756
C 1.0806 -1.7225 -1.4523
N 1.4485 -1.3280 -2.4750
H 3.5182 1.7155 -2.5909
H 1.9632 2.9279 1.1563
H 2.7186 1.4029 1.5406
H -0.6153 3.0925 0.5961
H -3.2029 2.2673 0.1127
H -4.3355 0.1524 1.3018
H -0.1859 -0.2849 -3.7346
H 0.7137 -1.5296 3.1882
H 0.9437 -3.0831 2.3760
H -0.6091 -2.2383 2.2591
H 2.8994 -0.7011 0.2600
H 2.9412 -2.2384 1.1290
H 2.7974 -0.7353 2.0306
H 0.9863 -3.2441 -0.0425
H -0.4981 -2.3104 -0.2522

Frequencies (harmonic, cm-1): 25, 36, 45, 55, 63, 68, 84, 114, 116, 132, 143, 167, 188, 228, 236, 250, 254, 289, 308, 311, 329, 332, 340, 360, 369, 385, 391, 398, 456, 476, 501, 512, 549, 597, 634, 651, 657, 659, 684, 720, 732, 760, 775, 816, 842, 856, 872, 902, 925, 948, 954, 968, 984, 999, 1009, 1041, 1050, 1086, 1095, 1133, 1146, 1160, 1170, 1197, 1205, 1216, 1226, 1231, 1257, 1261, 1302, 1325, 1336, 1342, 1347, 1350, 1406, 1421, 1428, 1436, 1467, 1480, 1481, 1496, 1502, 1513, 1527, 1536, 1608, 1668, 1786, 2179, 2294, 3036, 3039, 3040, 3057, 3064, 3110, 3110, 3115, 3118, 3129, 3132, 3254, 3463, 3584, 3716
Zero-point energy: 181.7 kcal/mol
Entropy at 298.15 K (vibrations below 60 cm^-1 counted as 60): 643.1 J/(mol K)
Rotational constants (GHz): 0.357, 0.253, 0.220

## C#CCc1cc(NN)c(F)c([P@](C)[C@H](N)P(C)C)c1S, C13H20FN3P2S

40
C#CCc1cc(NN)c(F)c([P@](C)[C@H](N)P(C)C)c1S
C 0.3852 3.7595 3.2647
C -0.6327 3.2158 2.9173
C -1.8568 2.5315 2.4954
C -1.5742 1.2904 1.6789
C -1.6521 0.0531 2.3065
C -1.3949 -1.1227 1.6137
N -1.5090 -2.3972 2.1772
N -1.3902 -2.4282 3.5866
C -1.0600 -0.9974 0.2721
F -0.8199 -2.1644 -0.3798
C -0.9505 0.2025 -0.4137
P -0.4820 0.3047 -2.1877
C -1.7359 -0.7849 -2.9663
C 1.0952 -0.7157 -2.3589
N 1.0165 -2.1369 -2.6730
P 2.2031 -0.5421 -0.8735
C 2.3782 1.2850 -0.8032
C 3.7931 -0.9515 -1.6948
C -1.2227 1.3780 0.3247
S -1.1318 3.0070 -0.3625
H 1.2815 4.2427 3.5637
H -2.4740 3.2263 1.9217
H -2.4287 2.2511 3.3799
H -1.9101 -0.0114 3.3532
H -0.9350 -3.0733 1.6948
H -1.9438 -3.2005 3.9263
H -0.4259 -2.5715 3.8647
H -2.7125 -0.3249 -2.8215
H -1.7505 -1.7936 -2.5609
H -1.5421 -0.8267 -4.0385
H 1.6061 -0.2295 -3.1966
H 0.5474 -2.2919 -3.5554
H 0.4975 -2.6290 -1.9599
H 1.4925 1.7542 -0.3771
H 2.5734 1.7141 -1.7880
H 3.2204 1.5139 -0.1496
H 3.9945 -0.2894 -2.5388
H 3.7493 -1.9794 -2.0483
H 4.6042 -0.8631 -0.9726
H -0.9029 2.5955 -1.6207

Frequencies (harmonic, cm-1): 29, 31, 41, 64, 75, 80, 91, 119, 128, 146, 168, 170, 184, 191, 203, 214, 217, 229, 249, 254, 259, 272, 285, 290, 305, 323, 337, 338, 340, 343, 370, 375, 412, 454, 473, 520, 554, 619, 627, 641, 650, 656, 682, 689, 710, 728, 733, 752, 761, 823, 828, 861, 870, 889, 903, 906, 909, 919, 938, 948, 953, 964, 978, 1051, 1079, 1122, 1148, 1185, 1199, 1214, 1225, 1275, 1312, 1317, 1319, 1330, 1335, 1352, 1381, 1444, 1452, 1464, 1466, 1471, 1475, 1477, 1480, 1482, 1513, 1619, 1651, 1655, 1687, 2175, 2619, 3014, 3021, 3024, 3039, 3042, 3091, 3107, 3111, 3122, 3128, 3140, 3144, 3212, 3464, 3471, 3515, 3547, 3593, 3610
Zero-point energy: 196.5 kcal/mol
Entropy at 298.15 K (vibrations below 60 cm^-1 counted as 60): 681.4 J/(mol K)
Rotational constants (GHz): 0.313, 0.217, 0.182